Reaction energies (computed, gas phase, 298.15 K, ±2 to 5 kJ/mol)

| reaction | reaction enthalpy (kJ/mol) |
| --- | --- |
| N#CC1CC(Br)CN1 + ClCl → N#CC1CC(Cl)(Br)CN1 + Cl | -112.3 |
| N#CC1CC(Br)CN1 → N#CC1CC=CN1 + Br | 49.4 |
| N#CC1CC(COB(O)OCCO)CC1OC(=O)c1ccccn1 → C=COB(O)OCC1CC(C#N)C(OC(=O)c2ccccn2)C1 + O | 30.6 |
| N#CC1CCC(C#N)OC1 + O → N#CC1CCC(C(N)=O)OC1 | -96.1 |
| N#CC1CCC(C#N)OC1 + O → N#CC1CCC(C(N)=O)CO1 | -75.6 |
| N#CC1CCC(Nc2ccc(C=O)c([N+](=O)[O-])c2Cl)(C(=O)O)C1 + 3 [H][H] → N#CC1CCC(Nc2ccc(C=O)c(N)c2Cl)(C(=O)O)C1 + 2 O | -528.7 |
| N#CC1CCC(Nc2ccc(C=O)c([N+](=O)[O-])c2Cl)(C(=O)O)C1 + CN → CNC(=O)C1(Nc2ccc(C=O)c([N+](=O)[O-])c2Cl)CCC(C#N)C1 + O | -43.3 |
| N#CC1CCC(S)CS1 + ClCl → N#CC1CC(Cl)C(S)CS1 + Cl | -119.5 |
| N#CC1CCC(S)CS1 + ClCl → N#CC1CCC(S)(Cl)CS1 + Cl | -117.8 |